Computed geometry (gas phase, Å, at the energy minimum)

CC[C@H]([C@@H]1NCCO1)[C@](C)(CC(=O)O)CN(C)C, C13H26N2O3

44
CC[C@H]([C@@H]1NCCO1)[C@](C)(CC(=O)O)CN(C)C
H -0.2009 0.0454 -1.1338
H 0.8008 0.7457 2.4346
H 3.0496 0.8330 -0.3616
H 0.1181 -1.4843 1.6756
O 1.5990 -1.3604 -2.3401
C 0.9126 -1.4902 0.9216
H -0.1334 3.5812 -2.1843
H 2.3090 -3.6214 0.1399
H 1.9228 1.7256 1.4988
H -1.3562 -1.7020 -0.4697
C -3.4283 1.1436 0.7258
H -1.2857 -3.1049 0.6102
C -0.5488 2.6777 -1.7406
O 2.8336 0.4277 -2.7593
H 0.9800 -4.4327 -0.6943
C 1.2282 -3.7457 0.1126
H -2.3617 1.0719 -1.0062
H -4.3086 1.4446 0.1644
C 0.4645 2.0449 -0.7932
H -1.4648 2.9648 -1.2253
C 2.4971 -0.0986 -0.4550
H -2.8511 3.2504 0.8363
C 1.6293 0.7036 1.7272
O -1.3098 1.9723 1.3027
C 0.0621 0.6583 -0.2658
H -1.1876 -0.0628 1.3686
H 0.6288 2.7168 0.0470
H 3.1577 -0.8924 -0.0924
C -2.6911 2.3178 1.3815
H 2.4741 0.2140 2.2149
C -1.2014 0.7195 0.6043
H 1.2186 -1.8236 -1.5343
H -0.8012 2.0006 -2.5591
C -0.8531 -2.6480 -0.2894
H -3.7266 0.4110 1.4761
N -2.4239 0.5386 -0.1476
H 1.8087 -1.8473 1.4324
H 1.4059 1.9551 -1.3315
C 1.2398 -0.0559 0.4541
H -2.9734 2.4652 2.4237
H -1.0388 -3.3061 -1.1367
C 2.3195 -0.3102 -1.9552
H 0.8977 -4.1866 1.0612
N 0.5892 -2.4566 -0.1381

Rotational constants (GHz): 0.555, 0.330, 0.269

c1nnc2c(n1)C[C@H]1SCCC[C@H]1C2, C10H13N3S

27
c1nnc2c(n1)C[C@H]1SCCC[C@H]1C2
C 1.0266 0.6495 0.2690
C 1.3792 -1.8533 0.1451
H -1.0132 -1.6334 -1.3594
C -2.8333 2.5184 -1.8151
N -1.6178 2.7577 -1.3154
H 1.1321 -0.5118 -1.4998
C -0.9380 1.6812 -0.9480
H -1.2338 -1.1358 0.3076
H 2.3599 -0.6647 2.4790
N -2.7213 0.2546 -1.6155
C -0.7991 -0.8363 -0.6471
H 1.5408 -2.9516 1.9806
C 0.9882 -2.0887 1.6029
H 1.1451 -2.7430 -0.4429
C 0.7067 -0.6379 -0.4968
H 0.9942 -1.0700 3.5179
N -3.4055 1.3337 -1.9902
H 2.4633 -1.7172 0.0913
S 0.3975 0.5986 1.9704
C 1.2906 -0.8878 2.4861
H 2.1119 0.7574 0.3390
H 1.0902 2.1098 -1.2997
C -1.5090 0.4065 -1.0911
C 0.4595 1.8741 -0.4378
H -3.4210 3.3720 -2.1215
H 0.4777 2.7515 0.2090
H -0.0716 -2.3334 1.6824

Rotational constants (GHz): 1.413, 0.432, 0.385

CS(=O)(=O)[C@H](Cl)Cc1ccc(F)cc1, C9H10ClFO2S

24
CS(=O)(=O)[C@H](Cl)Cc1ccc(F)cc1
C 1.0513 -1.9273 3.4068
H 0.0391 -2.2610 3.6065
H -2.0730 -0.5910 -1.6416
H -0.0191 -1.7028 -0.9047
C -1.5347 0.3453 -1.6941
F -2.0320 3.7245 -2.8516
O 2.6956 -1.5171 1.4346
C -0.1534 2.7594 -1.8292
H 1.2209 -0.9152 3.7635
H 1.4838 -0.7880 -0.7849
H 0.3646 3.7041 -1.8999
H -3.1553 1.4124 -2.6493
C 0.4178 -0.7701 -0.5512
S 1.3628 -1.9921 1.6725
H 1.7774 -2.6080 3.8458
C 0.4452 1.6358 -1.2728
C 0.2883 -0.7262 0.9677
O 0.9513 -3.2694 1.1773
C -2.1504 1.4576 -2.2574
C -0.2359 0.4210 -1.1955
Cl -1.3869 -0.9680 1.4966
H 1.4599 1.7050 -0.9013
C -1.4453 2.6452 -2.3100
H 0.6277 0.2259 1.3722

Rotational constants (GHz): 1.389, 0.251, 0.234

O=C(O)c1cncnc1Oc1nnn(CN[C@H]2CCCO2)n1, C11H13N7O4

35
O=C(O)c1cncnc1Oc1nnn(CN[C@H]2CCCO2)n1
C -0.0342 -1.5456 2.1686
C -0.7616 3.1410 -1.5673
N -0.8424 4.3033 -2.1825
N 1.4661 1.4553 -1.0879
H -0.4262 -2.9320 -0.6281
C -1.0616 2.9895 -0.2089
N 0.4008 -0.0645 -2.3336
H -0.1519 -3.3147 3.4433
N 1.5920 -2.6690 -0.4200
H -1.5412 -3.0550 2.3774
N 1.4327 -0.5667 -1.6637
O -1.4780 0.6863 -0.1939
H 1.0948 -2.4256 -2.4194
C -1.3663 4.1651 0.4654
H 1.0011 -1.3649 2.4729
C -0.4581 -2.9708 2.4580
C -1.1961 5.3488 -1.4354
C -1.0836 1.7135 0.5555
H 2.3024 -2.4077 0.2493
N -1.4421 5.3560 -0.1284
H -1.5687 4.1202 1.5273
C 0.2852 -2.7095 0.1669
O -0.3983 2.1164 -2.3975
H -1.1937 -0.1504 0.2344
H -0.2656 -4.6354 1.0273
H 1.2579 -3.9777 1.6046
O -0.1407 -1.4528 0.7405
H -1.2780 6.2950 -1.9520
H -0.6608 -0.7678 2.5930
C 0.2368 -3.7187 1.3236
C 1.7558 -2.0014 -1.6689
H 2.7889 -2.0968 -1.9901
O -0.8025 1.6424 1.7262
C 0.4631 1.1958 -1.9404
N 2.0739 0.2985 -0.9163

Rotational constants (GHz): 0.619, 0.197, 0.161

CC(=O)OC/C=C/c1cccc(C=O)c1, C12H12O3

27
CC(=O)OC/C=C/c1cccc(C=O)c1
C 0.3503 1.1346 0.6944
C 0.7218 -1.1947 -2.1806
C -2.0019 -0.7537 -2.5205
C 1.2276 1.7962 1.7019
C 0.0205 -1.8804 -3.1724
H 0.7010 1.2660 5.5864
O 1.8987 -3.0986 -3.9817
H -1.8241 0.6385 -0.9135
H 1.7815 -1.3860 -2.0706
C 0.0721 -0.2912 -1.3449
H 1.9197 0.2471 -0.3532
C -0.2082 1.0882 5.0170
C 0.7179 -2.8446 -4.0493
H -0.7143 1.2925 0.8107
H -1.0649 1.5105 5.5291
O -0.8601 2.4885 3.1688
H -1.8796 -2.1992 -4.1151
H -0.3284 0.0115 4.9146
C -1.3020 -0.0748 -1.5357
H 0.0759 -3.3404 -4.7991
C 0.8449 0.3896 -0.2995
H -3.0590 -0.5717 -2.6506
H 2.2756 1.6031 1.4905
O 1.0166 1.2597 3.0255
C -0.0857 1.7041 3.6560
C -1.3421 -1.6639 -3.3427
H 1.0461 2.8693 1.7347

Rotational constants (GHz): 1.496, 0.208, 0.193

CC(=O)OC/C=C\c1cccc(C=O)c1, C12H12O3

27
CC(=O)OC/C=C\c1cccc(C=O)c1
C -0.0820 -0.1443 0.9394
H 2.6322 0.8169 2.7116
H -1.4385 -2.2441 -3.2175
C -0.7370 1.0704 2.9235
H -0.3741 -0.7054 0.0639
C -1.0757 0.3814 1.7631
H -2.3861 -1.3395 -2.0335
H 0.8293 1.0123 -1.2685
H 1.7432 0.5783 -2.7113
C 1.3049 0.1867 -1.7956
H 3.1774 -0.9500 0.9007
C -0.7594 -0.2562 -2.8154
O 0.2918 -0.7792 -2.1449
O -2.8807 -0.3847 0.4146
C 0.6033 1.2222 3.2656
H -2.5338 -0.9364 -3.7551
H -1.5159 1.4750 3.5573
H -3.2206 0.6427 2.1108
C -1.8508 -1.2674 -2.9808
C 1.2629 0.0247 1.2569
H 3.1708 -0.9434 -1.4622
C 2.3278 -0.5089 0.3918
C 1.5906 0.6972 2.4431
C -2.4975 0.1995 1.4037
O -0.7961 0.8894 -3.1826
H 0.8773 1.7468 4.1696
C 2.3367 -0.4840 -0.9480

Rotational constants (GHz): 0.825, 0.466, 0.326